Reaction enthalpies from bond strengths (calculated, gas phase, 298.15 K, bond dissociation enthalpies in kJ/mol, ±2 kJ/mol):

CN(C)COCC(N)=O + O (water) -> CN(C)COC(O)C(N)=O + [H][H] (hydrogen): ΔH 48 kJ/mol
  broken: C-H in CN(C)COCC(N)=O 370, O-H in O (water) 496
  formed: C-O in CN(C)COC(O)C(N)=O 383, H-H in [H][H] (hydrogen) 435

CN(C)COCCl + OO (hydrogen peroxide) -> CN(C)COO + OCCl: ΔH -13 kJ/mol
  broken: O-C in CN(C)COCCl 360, O-O in OO (hydrogen peroxide) 210
  formed: O-O in CN(C)COO 187, C-O in OCCl 396

CN(C)COC[N+](=O)[O-] + C (methane) -> COC[N+](=O)[O-] + CN(C)C (trimethylamine): ΔH 53 kJ/mol
  broken: O-C in CN(C)COC[N+](=O)[O-] 351, C-H in C (methane) 438
  formed: O-C in COC[N+](=O)[O-] 349, C-H in CN(C)C (trimethylamine) 387

COC (dimethyl ether) + OO (hydrogen peroxide) -> COCO + O (water): ΔH -293 kJ/mol
  broken: C-H in COC (dimethyl ether) 402, O-O in OO (hydrogen peroxide) 210
  formed: C-O in COCO 409, H-O in O (water) 496

COC(=O)COCCl + O (water) -> O=C(O)COCCl + CO (methanol): ΔH 21 kJ/mol
  broken: C-O in COC(=O)COCCl 419, O-H in O (water) 496
  formed: C-O in O=C(O)COCCl 456, O-H in CO (methanol) 438

COC(=O)COCN + CCl (chloromethane) -> C (methane) + COC(=O)COC(N)Cl: ΔH -43 kJ/mol
  broken: H-C in COC(=O)COCN 398, C-Cl in CCl (chloromethane) 350
  formed: H-C in C (methane) 438, C-Cl in COC(=O)COC(N)Cl 353